Calculated enthalpies of homolysis (isolated molecules, 298.15 K, some bonds left out, ±0.5 kcal/mol):

C=CC1CCCCC1SC

bond: radicals formed | enthalpy of homolysis (kcal/mol)
C-C: [CH]=C + CSC1[CH]CCCC1 | 98.9
C-S: C=CC1[CH]CCCC1 + C[S] | 72.3
C-S: C=CC1CCCCC1[S] + [CH3] | 73.2
C-H: [CH]=CC1CCCCC1SC + [H] | 110.9
C-H: C=[C]C1CCCCC1SC + [H] | 108.0
C-H: C=C[C]1CCCCC1SC + [H] | 83.8
C-H: C=CC1[CH]CCCC1SC + [H] | 99.6
C-H: C=CC1C[CH]CCC1SC + [H] | 99.0
C-H: C=CC1CC[CH]CC1SC + [H] | 99.0
C-H: C=CC1CCC[CH]C1SC + [H] | 98.8
C-H: C=CC1CCCC[C]1SC + [H] | 92.6
C-H: [CH2]SC1CCCCC1C=C + [H] | 93.1

CP(C)COO

C-P: [CH3] + C[P]COO | 75.5
C-O: [CH2]P(C)C + [O]O | 63.4
O-O: CP(C)C[O] + [OH] | 36.6
C-H: [CH2]P(C)COO + [H] | 98.4
O-H: CP(C)CO[O] + [H] | 85.1

OCC1CCC(F)C(S)C1

C-O: [OH] + [CH2]C1CCC(F)C(S)C1 | 94.2
C-C: [CH2]O + FC1CC[CH]CC1S | 86.0
C-F: OCC1CC[CH]C(S)C1 + [F] | 114.5
C-S: OCC1C[CH]C(F)CC1 + [SH] | 75.3
O-H: [O]CC1CCC(F)C(S)C1 + [H] | 104.7
C-H: O[CH]C1CCC(F)C(S)C1 + [H] | 95.5
C-H: OC[C]1CCC(F)C(S)C1 + [H] | 97.5
C-H: OCC1[CH]CC(F)C(S)C1 + [H] | 99.5
C-H: OCC1C[CH]C(F)C(S)C1 + [H] | 100.2
C-H: OCC1CC[C](F)C(S)C1 + [H] | 97.7
C-H: OCC1CCC(F)[C](S)C1 + [H] | 93.5
S-H: OCC1CCC(F)C([S])C1 + [H] | 88.6
C-H: OCC1[CH]C(S)C(F)CC1 + [H] | 99.9

CS(=O)(=O)CO[SiH2]c1ccncc1

C-S: [CH3] + O=[S](=O)CO[SiH2]c1ccncc1 | 72.1
C-S: C[S](=O)=O + [CH2]O[SiH2]c1ccncc1 | 69.4
C-O: [CH2]S(C)(=O)=O + [O][SiH2]c1ccncc1 | 99.1
O-Si: CS(=O)(=O)C[O] + [SiH2]c1ccncc1 | 117.3
C-Si: CS(=O)(=O)CO[SiH2] + [c]1ccncc1 | 101.6
C-H: [CH2]S(=O)(=O)CO[SiH2]c1ccncc1 + [H] | 104.8
C-H: CS(=O)(=O)[CH]O[SiH2]c1ccncc1 + [H] | 95.1
Si-H: CS(=O)(=O)CO[SiH]c1ccncc1 + [H] | 93.5
C-H: CS(=O)(=O)CO[SiH2]c1[c]cncc1 + [H] | 111.7
C-H: CS(=O)(=O)CO[SiH2]c1c[c]ncc1 + [H] | 107.0

O=C(NC1CCCC1)C12CSCCC1CCCN2

C-N: O=[C]C12CSCCC1CCCN2 + [NH]C1CCCC1 | 96.6
C-N: [NH]C(=O)C12CSCCC1CCCN2 + [CH]1CCCC1 | 94.8
C-C: O=[C]NC1CCCC1 + C1CN[C]2CSCCC2C1 | 79.0
N-H: O=C([N]C1CCCC1)C12CSCCC1CCCN2 + [H] | 108.6
C-H: O=C(N[C]1CCCC1)C12CSCCC1CCCN2 + [H] | 91.3
C-H: O=C(NC1[CH]CCC1)C12CSCCC1CCCN2 + [H] | 96.8
C-H: O=C(NC1C[CH]CC1)C12CSCCC1CCCN2 + [H] | 96.3
C-H: O=C(NC1CCCC1)C12[CH]SCCC1CCCN2 + [H] | 96.3
C-H: O=C(NC1CCCC1)C12CS[CH]CC1CCCN2 + [H] | 96.2
C-H: O=C(NC1CCCC1)C12CSC[CH]C1CCCN2 + [H] | 97.7
C-H: O=C(NC1CCCC1)C12CSCC[C]1CCCN2 + [H] | 96.4
C-H: O=C(NC1CCCC1)C12CSCCC1[CH]CCN2 + [H] | 98.0
C-H: O=C(NC1CCCC1)C12CSCCC1C[CH]CN2 + [H] | 99.5
C-H: O=C(NC1CCCC1)C12CSCCC1CC[CH]N2 + [H] | 93.9
N-H: O=C(NC1CCCC1)C12CSCCC1CCC[N]2 + [H] | 96.1

CC(C)(C)c1ccc(C=O)[nH]1

C-C: [CH3] + C[C](C)c1ccc(C=O)[nH]1 | 72.9
C-C: C[C](C)C + O=Cc1cc[c][nH]1 | 108.0
C-C: CC(C)(C)c1cc[c][nH]1 + [CH]=O | 111.7
C-H: [CH2]C(C)(C)c1ccc(C=O)[nH]1 + [H] | 103.0
C-H: CC(C)(C)c1[c]cc(C=O)[nH]1 + [H] | 119.1
C-H: CC(C)(C)c1c[c]c(C=O)[nH]1 + [H] | 119.5
C-H: CC(C)(C)c1ccc([C]=O)[nH]1 + [H] | 92.1
N-H: CC(C)(C)C1=CC=C(C=O)[N]1 + [H] | 95.9